Calculated dissociation curves of cyanide ([C-]#N) and fluorobenzene (Fc1ccccc1), N···C (isolated molecules, molecules kept rigid in the shapes that they have in contact, zero with the same shapes far apart, ±0.4 kJ/mol)

distance (Å)  energy (kJ/mol)
2.83          -32
3.03          -44
3.23          -46
3.43          -45
3.63          -41
3.93          -35
4.23          -30
4.73          -22
5.23          -17
6.23          -10
7.23          -7
9.23          -4